# Electron affinities of radicals, calculated (isolated molecules, 298.15 K, ±0.6 kcal/mol)

radical	anion	electron affinity (kcal/mol)
CS(=O)(=O)C1CCC[C](C(N)=O)O1	CS(=O)(=O)C1CCC[C-](C(N)=O)O1	40.0
CS(=O)(=O)[C]1CCCC(C(N)=O)O1	CS(=O)(=O)[C-]1CCCC(C(N)=O)O1	45.3
CS(=O)(=O)[C]1CCCC(C(F)(F)F)O1	CS(=O)(=O)[C-]1CCCC(C(F)(F)F)O1	45.4
[CH2]S(=O)(=O)C1CCCC(C(F)(F)F)O1	[CH2-]S(=O)(=O)C1CCCC(C(F)(F)F)O1	55.6
[CH2]S(=O)(=O)C1CCCC(C(N)=O)O1	[CH2-]S(=O)(=O)C1CCCC(C(N)=O)O1	61.3
CS(=O)(=O)C1CCCC(C([NH])=O)O1	CS(=O)(=O)C1CCCC(C([NH-])=O)O1	83.2